Reaction energies (calculated, gas phase, 298.15 K, machine-learned potential, ±0.03 eV):

reaction: type, reaction enthalpy (eV), Gibbs energy of reaction (eV)
CC(=O)OCOC(=O)C(N)C1(Cl)CC1 + Cl (hydrogen chloride) → CC(=O)OCOC(=O)C(N)C1CC1 + ClCl (chlorine): reverse of the chlorination of a saturated carbon, 1.257, 1.200
CCCC(N)C(=O)OCOC(C)=O → CC(=O)OCOC(=O)C(N)C1CC1 + [H][H] (hydrogen): reverse of the opening of the three-membered ring with hydrogen, 1.593, 1.247
CC(=O)O (acetic acid) + NC(C(=O)OCO)C1CC1 → CC(=O)OCOC(=O)C(N)C1CC1 + O (water): reverse of the hydrolysis of the C(=O)-O bond, 0.075, 0.130
CC(=O)OCOC(=O)CN + CC1CC1 (methylcyclopropane) → CC(=O)OCOC(=O)C(N)C1CC1 + C (methane): reverse of the exchange of groups with methane, -0.211, -0.081
CC(=O)OCOC(=O)C(N)C(C)C → CC(=O)OCOC(=O)C(N)C1CC1 + [H][H] (hydrogen): reverse of the opening of the three-membered ring with hydrogen, 1.673, 1.320
CC(=O)OCO + NC(C(=O)O)C1CC1 → CC(=O)OCOC(=O)C(N)C1CC1 + O (water): reverse of the hydrolysis of the C(=O)-O bond, 0.073, 0.125
CC(=O)OCOC(=O)C(N)(Cl)C1CC1 + Cl (hydrogen chloride) → CC(=O)OCOC(=O)C(N)C1CC1 + ClCl (chlorine): reverse of the chlorination of a saturated carbon, 1.404, 1.337